## Length of the C-C bond by substituent (computed, gas phase)

substituent: molecule, length of the C-C bond (Å)
- H: CC(=O)OCS(C)(=O)=O, 1.493
- benzyl: CS(=O)(=O)COC(=O)CCc1ccccc1, 1.503
- carboxy: CS(=O)(=O)COC(=O)CC(=O)O, 1.504
- methyl: CCC(=O)OCS(C)(=O)=O, 1.499
- methylthio: CSCC(=O)OCS(C)(=O)=O, 1.499
- vinyl: C=CCC(=O)OCS(C)(=O)=O, 1.504
- methoxy: COCC(=O)OCS(C)(=O)=O, 1.514
- acetamido: CC(=O)NCC(=O)OCS(C)(=O)=O, 1.518